Computed vibrations (gas phase, harmonic)

O=C(NC1CCCCC1)[C@H]1CCC[C@H]2CNCNC[C@H]2C1, C17H31N3O:

Frequencies (harmonic, cm-1): 10, 27, 41, 60, 78, 94, 133, 140, 163, 173, 201, 232, 233, 263, 279, 300, 319, 325, 340, 351, 363, 374, 410, 425, 445, 458, 464, 479, 493, 501, 533, 583, 631, 681, 740, 757, 779, 800, 800, 817, 843, 852, 860, 884, 898, 908, 911, 933, 944, 959, 965, 977, 991, 1002, 1030, 1048, 1052, 1070, 1072, 1075, 1088, 1094, 1106, 1128, 1132, 1137, 1147, 1159, 1174, 1180, 1200, 1206, 1224, 1226, 1240, 1244, 1264, 1277, 1288, 1289, 1291, 1292, 1299, 1316, 1322, 1330, 1347, 1348, 1355, 1364, 1369, 1373, 1379, 1386, 1388, 1391, 1392, 1397, 1405, 1408, 1417, 1424, 1427, 1472, 1478, 1486, 1487, 1491, 1492, 1494, 1498, 1498, 1501, 1504, 1509, 1511, 1539, 1542, 1732, 2943, 2964, 2992, 2996, 2999, 3000, 3010, 3011, 3012, 3018, 3020, 3021, 3026, 3026, 3027, 3028, 3056, 3057, 3064, 3065, 3068, 3075, 3077, 3079, 3079, 3084, 3088, 3093, 3575, 3580, 3640
Zero-point energy: 299.9 kcal/mol
Entropy at 298.15 K (vibrations below 60 cm^-1 counted as 60): 604.4 J/(mol K)
Rotational constants (GHz): 0.611, 0.130, 0.115

O=C(NC1CCCCC1)[C@H]1CCC[C@@H]2CNCNC[C@H]2C1, C17H31N3O:

Frequencies (harmonic, cm-1): 6, 28, 38, 61, 80, 91, 116, 126, 158, 171, 194, 229, 232, 235, 278, 294, 310, 328, 340, 346, 356, 371, 403, 425, 439, 446, 469, 476, 504, 513, 552, 590, 594, 710, 724, 744, 766, 778, 800, 815, 831, 860, 874, 890, 907, 908, 920, 935, 937, 955, 968, 990, 1001, 1015, 1033, 1051, 1060, 1064, 1070, 1072, 1094, 1102, 1116, 1126, 1127, 1133, 1155, 1157, 1173, 1180, 1194, 1200, 1205, 1224, 1232, 1263, 1266, 1278, 1284, 1290, 1297, 1302, 1312, 1319, 1327, 1330, 1345, 1346, 1361, 1366, 1373, 1376, 1380, 1383, 1386, 1388, 1391, 1392, 1396, 1411, 1416, 1423, 1430, 1473, 1484, 1487, 1489, 1491, 1494, 1495, 1498, 1500, 1506, 1511, 1512, 1518, 1527, 1540, 1731, 2954, 2969, 2975, 3000, 3006, 3007, 3012, 3013, 3018, 3020, 3026, 3026, 3028, 3030, 3046, 3048, 3053, 3054, 3056, 3065, 3070, 3074, 3078, 3080, 3085, 3085, 3092, 3095, 3552, 3558, 3643
Zero-point energy: 299.9 kcal/mol
Entropy at 298.15 K (vibrations below 60 cm^-1 counted as 60): 608.6 J/(mol K)
Rotational constants (GHz): 0.703, 0.117, 0.107

O=C(NC1CCCCC1)[C@H]1Nc2nonc2S1, C10H14N4O2S:

Frequencies (harmonic, cm-1): 17, 29, 67, 70, 75, 146, 197, 214, 232, 288, 319, 341, 357, 370, 428, 436, 451, 471, 482, 516, 539, 560, 587, 614, 670, 726, 742, 802, 805, 828, 843, 851, 861, 882, 909, 913, 940, 978, 1005, 1028, 1053, 1073, 1079, 1097, 1125, 1132, 1150, 1183, 1220, 1234, 1263, 1287, 1292, 1302, 1309, 1343, 1357, 1374, 1388, 1390, 1391, 1395, 1415, 1462, 1488, 1492, 1495, 1500, 1513, 1550, 1559, 1665, 1728, 3008, 3020, 3020, 3029, 3030, 3045, 3074, 3082, 3084, 3088, 3091, 3097, 3531, 3603
Zero-point energy: 156.8 kcal/mol
Entropy at 298.15 K (vibrations below 60 cm^-1 counted as 60): 512.6 J/(mol K)
Rotational constants (GHz): 0.960, 0.205, 0.196

O=C(NC1CCCCC1)N1CCC[C@H]2NCCC[C@H]21, C15H27N3O:

Frequencies (harmonic, cm-1): 22, 28, 65, 66, 87, 102, 139, 160, 196, 206, 223, 234, 282, 286, 337, 365, 372, 392, 415, 422, 433, 461, 484, 503, 534, 583, 612, 631, 656, 744, 754, 769, 781, 791, 802, 824, 854, 854, 867, 881, 884, 903, 913, 935, 943, 962, 993, 1016, 1040, 1045, 1049, 1053, 1059, 1075, 1101, 1105, 1121, 1131, 1138, 1140, 1172, 1178, 1183, 1199, 1211, 1222, 1263, 1270, 1284, 1295, 1300, 1303, 1306, 1330, 1343, 1348, 1355, 1356, 1360, 1362, 1366, 1378, 1382, 1382, 1388, 1390, 1393, 1398, 1402, 1411, 1449, 1482, 1484, 1489, 1489, 1496, 1498, 1499, 1501, 1503, 1511, 1512, 1518, 1544, 1720, 2991, 3002, 3011, 3021, 3026, 3028, 3030, 3034, 3034, 3039, 3045, 3052, 3054, 3073, 3074, 3075, 3078, 3079, 3088, 3096, 3097, 3097, 3104, 3109, 3149, 3537, 3643
Zero-point energy: 264.1 kcal/mol
Entropy at 298.15 K (vibrations below 60 cm^-1 counted as 60): 559.2 J/(mol K)
Rotational constants (GHz): 0.649, 0.234, 0.196

O=C(NC1CCCCC1)N1CNc2cc3nc[nH]c3cc21, C15H19N5O:

Frequencies (harmonic, cm-1): 24, 31, 52, 76, 83, 121, 136, 156, 185, 200, 226, 236, 329, 336, 340, 352, 358, 414, 419, 430, 439, 444, 452, 466, 478, 524, 584, 620, 648, 713, 722, 761, 765, 768, 785, 800, 824, 835, 846, 852, 861, 868, 874, 908, 920, 942, 947, 984, 1026, 1051, 1058, 1073, 1094, 1104, 1119, 1127, 1130, 1160, 1176, 1189, 1201, 1220, 1224, 1239, 1246, 1272, 1292, 1294, 1305, 1316, 1341, 1353, 1361, 1373, 1380, 1386, 1387, 1390, 1409, 1420, 1442, 1448, 1486, 1491, 1493, 1498, 1510, 1512, 1530, 1543, 1553, 1557, 1644, 1684, 1736, 2961, 2998, 3006, 3018, 3026, 3027, 3031, 3069, 3078, 3080, 3082, 3085, 3095, 3207, 3250, 3253, 3593, 3614, 3683
Zero-point energy: 211.8 kcal/mol
Entropy at 298.15 K (vibrations below 60 cm^-1 counted as 60): 562.8 J/(mol K)
Rotational constants (GHz): 0.929, 0.126, 0.115

O=C(NC1CCCCC1)N1CO[C@H]2CCC[C@H]2[C@H]2CCC[C@@H]21, C18H30N2O2:

Frequencies (harmonic, cm-1): 22, 27, 43, 54, 68, 72, 92, 120, 133, 144, 189, 204, 224, 235, 264, 280, 307, 343, 353, 362, 375, 417, 426, 442, 464, 468, 481, 499, 575, 596, 630, 673, 691, 718, 752, 765, 778, 780, 800, 817, 829, 855, 862, 895, 902, 908, 911, 929, 932, 941, 955, 969, 984, 990, 1000, 1010, 1036, 1048, 1051, 1066, 1073, 1085, 1089, 1093, 1107, 1125, 1128, 1137, 1169, 1176, 1188, 1197, 1211, 1216, 1221, 1225, 1257, 1267, 1273, 1280, 1284, 1291, 1294, 1296, 1304, 1308, 1318, 1329, 1333, 1336, 1339, 1345, 1348, 1349, 1370, 1372, 1381, 1386, 1387, 1388, 1392, 1399, 1405, 1416, 1426, 1440, 1484, 1485, 1491, 1493, 1493, 1495, 1497, 1498, 1502, 1511, 1517, 1523, 1542, 1734, 2986, 2996, 2996, 3002, 3004, 3012, 3017, 3025, 3027, 3047, 3048, 3053, 3055, 3057, 3068, 3070, 3071, 3076, 3078, 3080, 3084, 3087, 3095, 3098, 3100, 3112, 3118, 3130, 3170, 3641
Zero-point energy: 296.2 kcal/mol
Entropy at 298.15 K (vibrations below 60 cm^-1 counted as 60): 613.1 J/(mol K)
Rotational constants (GHz): 0.509, 0.152, 0.139